Calculated isomers (gas phase, 298.15 K)

C7H11NO3 (±0.9 kJ/mol)

| isomer | enthalpy above the lowest of these (kJ/mol) |
| --- | --- |
| C=C[C@@H](N/C=C\O)OC(C)=O | 0.0 |
| C=C[C@@H](N/C=C/O)OC(C)=O | 20.2 |

C13H21OP (±3 kJ/mol)

| isomer | enthalpy above the lowest of these (kJ/mol) |
| --- | --- |
| Cc1cccc([P@@](C)[C@@H](C)O)c1C(C)C | 0.0 |
| C#C[C@@H]1CCCC[C@@]1(C)[P@](C)CC(C)=O | 135.7 |

C11H13NOS (±1 kJ/mol)

| isomer | enthalpy above the lowest of these (kJ/mol) |
| --- | --- |
| C=C[C@@H](S/C=C\O)c1ccc(N)cc1 | 0.0 |
| C=C[C@@H](S/C=C/O)c1ccc(N)cc1 | 13.6 |